Computed heats of reaction (gas phase, 298.15 K, machine-learned potential, ±0.4 kcal/mol):

reaction: type; heat of reaction (kcal/mol)
- NC(Cl)Cl + chlorine, ClCl -> NC(Cl)(Cl)Cl + hydrogen chloride, Cl: chlorination of a saturated carbon; -23.2